## Enthalpies of isomers, computed (gas phase, 298.15 K)

### C6H13N3O2 (±2 kJ/mol)

isomer: enthalpy above the lowest of these (kJ/mol)
CCCNC(=O)[C@H](N)C(N)=O: 0.0
CN(C)CNC(=O)[C@H](N)C=O: 154.1
NC[C@H](N)C(=O)NC[C@@H]1CO1: 207.8

### C7H10N2O2 (±0.9 kJ/mol)

N#C[C@H]1CCC[C@H](C(N)=O)O1: 0.0
N#C[C@H]1CCC[C@@H](C(N)=O)O1: 1.5

### C8H10O4 (±0.9 kJ/mol)

C=C[C@H]1C[C@H](C(=O)OC)C(=O)O1: 0.0
C=C[C@H]1C[C@@H](C(=O)OC)C(=O)O1: 0.4

### C5H9ClF2OS (±0.8 kJ/mol)

C[S@](=O)[C@H](Cl)CCC(F)F: 0.0
C[S@](=O)[C@@H](Cl)CCC(F)F: 2.8

### C10H12N2O4 (±3 kJ/mol)

COC(=O)c1nc(N(C)C)ccc1C(=O)O: 0.0
CCc1cc(OC(C)=O)nc(C(=O)OC)n1: 2.7
O=C(O[C@H]1CCC(O)(O)C1)c1ccnnc1: 102.8
O=C(O)c1onnc1/C=C/C1CCOCC1: 237.1
CN(C)COC(=O)c1cccc([N+](=O)[O-])c1: 298.8
CN(C)c1cccc(C(=O)OC[N+](=O)[O-])c1: 310.7
CC(=O)Oc1ccc([N+](=O)[O-])c(N(C)C)c1: 330.9
CC(C)(C)c1cc([N+](=O)[O-])cc([N+](=O)[O-])c1: 528.1

### C3H9O3PS2 (±0.8 kJ/mol)

C[S@](=O)[P@@H]CS(C)(=O)=O: 0.0
C[S@](=O)[P@H]CS(C)(=O)=O: 10.9